## Conformers (calculated, isolated molecules, atoms numbered as in the SMILES, hydrogens last, ±0.1 kcal/mol)

### C=C(C)/C=C\OCC(=C)CC#N

conformer	shape	ΔE (kcal/mol)
1	C1-C2-C4-C5 179°; C4-C5-O6-C7 162°; C5-O6-C7-C8 -66°; O6-C7-C8-C9 133°; C7-C8-C10-C11 -55°	0.00
2	C1-C2-C4-C5 178°; C4-C5-O6-C7 168°; C5-O6-C7-C8 180°; O6-C7-C8-C9 -129°; C7-C8-C10-C11 177°	0.37
3	C1-C2-C4-C5 -180°; C4-C5-O6-C7 164°; C5-O6-C7-C8 169°; O6-C7-C8-C9 127°; C7-C8-C10-C11 -57°	0.65
4	C1-C2-C4-C5 176°; C4-C5-O6-C7 -176°; C5-O6-C7-C8 -174°; O6-C7-C8-C9 -127°; C7-C8-C10-C11 57°	0.66
5	C1-C2-C4-C5 -179°; C4-C5-O6-C7 -169°; C5-O6-C7-C8 81°; O6-C7-C8-C9 3°; C7-C8-C10-C11 61°	0.96

### OC[C@H]1C[C@H]2NCC[C@H]2[C@H]1C(F)(F)F

conformer	shape	ΔE (kcal/mol)
1	H15-O1-C2-C3 41°; O1-C2-C3-C4 -61°; C9-C10-C11-F12 -53°; hydrogen bond O1-H···N6 1.87 Å	0.00
2	H15-O1-C2-C3 -76°; O1-C2-C3-C4 29°; C9-C10-C11-F12 -51°; hydrogen bond O1-H···N6 2.17 Å	2.83
3	H15-O1-C2-C3 68°; O1-C2-C3-C4 63°; C9-C10-C11-F12 64°	3.78
4	H15-O1-C2-C3 -86°; O1-C2-C3-C4 -58°; C9-C10-C11-F12 69°; hydrogen bond N6-H···O1 2.17 Å	3.90
5	H15-O1-C2-C3 67°; O1-C2-C3-C4 57°; C9-C10-C11-F12 -57°	4.68

### OC[C@H]1C[C@H]2NCC[C@H]2[C@@H]1C(F)(F)F

conformer	shape	ΔE (kcal/mol)
1	H15-O1-C2-C3 48°; O1-C2-C3-C4 -70°; C9-C10-C11-F12 59°; hydrogen bond O1-H···N6 1.86 Å	0.00
2	H15-O1-C2-C3 -176°; O1-C2-C3-C4 -62°; C9-C10-C11-F12 -64°	4.14
3	H15-O1-C2-C3 174°; O1-C2-C3-C4 59°; C9-C10-C11-F12 -65°	4.88
4	H15-O1-C2-C3 -64°; O1-C2-C3-C4 61°; C9-C10-C11-F12 55°	4.97
5	H15-O1-C2-C3 73°; O1-C2-C3-C4 58°; C9-C10-C11-F12 55°	5.26

### OC[C@H]1C[C@H]2NCC[C@@H]2[C@H]1C(F)(F)F

conformer	shape	ΔE (kcal/mol)
1	H15-O1-C2-C3 -83°; O1-C2-C3-C4 -53°; C9-C10-C11-F12 56°	0.00
2	H15-O1-C2-C3 -178°; O1-C2-C3-C4 62°; C9-C10-C11-F12 58°	0.55
3	H15-O1-C2-C3 -67°; O1-C2-C3-C4 63°; C9-C10-C11-F12 57°	0.78
4	H15-O1-C2-C3 72°; O1-C2-C3-C4 158°; C9-C10-C11-F12 -179°	0.82
5	H15-O1-C2-C3 69°; O1-C2-C3-C4 57°; C9-C10-C11-F12 178°	1.29

### C=C[C@H]([SiH3])O/C=C\Br

conformer	shape	ΔE (kcal/mol)
1	C1-C2-C3-Si4 107°; C2-C3-O5-C6 -74°; C3-O5-C6-C7 172°	0.00
2	C1-C2-C3-Si4 -109°; C2-C3-O5-C6 -66°; C3-O5-C6-C7 -171°	0.67
3	C1-C2-C3-Si4 130°; C2-C3-O5-C6 74°; C3-O5-C6-C7 177°	2.40
4	C1-C2-C3-Si4 101°; C2-C3-O5-C6 -72°; C3-O5-C6-C7 -8°	3.25

17
C=C[C@H]([SiH3])O/C=C\Br conformer 1, 0.00 kcal/mol
C -1.2836 -1.3964 0.8564
C -0.8485 -1.2523 -0.3949
C 0.1732 -0.2490 -0.8275
Si 1.8386 -1.0732 -1.2119
O 0.4532 0.7227 0.1850
C -0.5166 1.6481 0.3654
C -0.4967 2.5310 1.3601
Br 0.8616 2.5555 2.6514
H -2.0117 -2.1544 1.1031
H -0.9234 -0.7610 1.6534
H -1.2181 -1.9037 -1.1793
H -0.1774 0.2624 -1.7333
H 2.7665 -0.0714 -1.7652
H 2.3737 -1.6540 0.0298
H 1.5981 -2.1353 -2.2083
H -1.3265 1.6533 -0.3550
H -1.2625 3.2779 1.4709

17
C=C[C@H]([SiH3])O/C=C\Br conformer 2, 0.67 kcal/mol
C 2.2192 -0.7101 -0.9428
C 1.1569 0.0862 -0.8227
C -0.1984 -0.3898 -0.4119
Si -1.4214 -0.3461 -1.8596
O -0.7778 0.4566 0.6001
C -0.1323 0.4346 1.7882
C -0.6161 1.0133 2.8842
Br -2.2594 1.9144 2.9065
H 3.1674 -0.3337 -1.2971
H 2.1596 -1.7631 -0.6988
H 1.2319 1.1412 -1.0634
H -0.1290 -1.4150 -0.0309
H -1.4366 1.0154 -2.4236
H -0.9475 -1.3051 -2.8750
H -2.7632 -0.7251 -1.3857
H 0.8260 -0.0709 1.8163
H -0.0794 0.9972 3.8161

17
C=C[C@H]([SiH3])O/C=C\Br conformer 3, 2.40 kcal/mol
C 0.1021 -0.0013 -2.2681
C -0.9087 0.2614 -1.4414
C -1.0295 -0.2384 -0.0354
Si -1.4194 1.1555 1.2071
O 0.0645 -1.0753 0.3578
C 1.2302 -0.4411 0.6091
C 2.3179 -1.0779 1.0376
Br 2.3466 -2.9270 1.3369
H 0.1106 0.4002 -3.2701
H 0.9299 -0.6283 -1.9699
H -1.7321 0.8833 -1.7784
H -1.8966 -0.9041 0.0160
H -2.7501 1.6813 0.8462
H -1.4403 0.5934 2.5684
H -0.4324 2.2486 1.1260
H 1.2676 0.6273 0.4310
H 3.2398 -0.5576 1.2271

17
C=C[C@H]([SiH3])O/C=C\Br conformer 4, 3.25 kcal/mol
C -0.7214 0.5492 1.8229
C 0.2148 0.9003 0.9435
C 0.2624 0.4449 -0.4796
Si -0.3932 1.7975 -1.6358
O -0.5844 -0.6874 -0.7279
C -0.2493 -1.9089 -0.2651
C 0.8350 -2.4246 0.3193
Br 2.4725 -1.6229 0.7868
H -0.7012 0.9299 2.8328
H -1.5147 -0.1343 1.5555
H 1.0052 1.5838 1.2323
H 1.2903 0.2090 -0.7596
H 0.3746 3.0319 -1.3813
H -0.2172 1.3849 -3.0402
H -1.8186 2.0171 -1.3382
H -1.0633 -2.6003 -0.4412
H 0.8085 -3.4700 0.5757

### CC(=O)Nc1cc2ccccc2[nH]1

conformer	shape	ΔE (kcal/mol)
1	C1-C2-N4-C5 178°; C2-N4-C5-C6 180°; hydrogen bond N13-H···O3 2.02 Å	0.00
2	C1-C2-N4-C5 178°; C2-N4-C5-C6 1°	5.72
3	C1-C2-N4-C5 -1°; C2-N4-C5-C6 0°	6.82
4	C1-C2-N4-C5 0°; C2-N4-C5-C6 -180°	7.77